# Bond dissociation enthalpy by substituent (computed, gas phase, 298.15 K, machine-learned potential, ±0.5 kcal/mol)

substituent: molecule, product, bond dissociation enthalpy (kcal/mol)
4-methoxyphenyl: COc1ccc(CCC(F)F)cc1, [CH2]c1ccc(OC)cc1 + [CH2]C(F)F, 80.0
cyano: N#CCCC(F)F, [CH2]C#N + [CH2]C(F)F, 84.6
amino: NCCC(F)F, [CH2]N + [CH2]C(F)F, 85.3
dimethylphosphino: CP(C)CCC(F)F, [CH2]P(C)C + [CH2]C(F)F, 86.5
carboxy: O=C(O)CCC(F)F, [CH2]C(=O)O + [CH2]C(F)F, 88.6
acetoxy: CC(=O)OCCC(F)F, [CH2]OC(C)=O + [CH2]C(F)F, 91.7
H: CCC(F)F, [CH3] + [CH2]C(F)F, 92.6